Conformers (calculated, gas phase, atoms numbered as in the SMILES, hydrogens last, ±0.4 kJ/mol)

C[S@](=O)[C@@H]1CS1:

conformer,shape,relative energy (kJ/mol)
1,C1-S2-C4-C5 139°,0.0
2,C1-S2-C4-C5 -92°,7.7

CS[C@H]1CS1:

conformer,shape,relative energy (kJ/mol)
1,C1-S2-C3-C4 -146°,0.0
2,C1-S2-C3-C4 87°,6.0

FC(F)(F)O[C@H]1CS1:

conformer,shape,relative energy (kJ/mol)
1,F1-C2-O5-C6 63°; C2-O5-C6-C7 -165°,0.0
2,F1-C2-O5-C6 61°; C2-O5-C6-C7 91°,5.5

N[C@H]1CS1:

conformer,shape,relative energy (kJ/mol)
1,H5-N1-C2-C3 -158°,0.0
2,H5-N1-C2-C3 -41°,12.9

NC[C@H]1CS1:

conformer,shape,relative energy (kJ/mol)
1,H6-N1-C2-C3 -177°; N1-C2-C3-C4 -153°,0.0
2,H6-N1-C2-C3 179°; N1-C2-C3-C4 -32°,0.3
3,H6-N1-C2-C3 -61°; N1-C2-C3-C4 -149°,0.6
4,H6-N1-C2-C3 69°; N1-C2-C3-C4 -34°,1.7
5,H6-N1-C2-C3 171°; N1-C2-C3-C4 87°,3.5

O=C(O)[C@H]1CS1:

conformer,shape,relative energy (kJ/mol)
1,O1-C2-O3-H7 -1°; O1-C2-C4-C5 -10°,0.0
2,O1-C2-O3-H7 2°; O1-C2-C4-C5 159°,2.0
3,O1-C2-O3-H7 172°; O1-C2-C4-C5 120°,6.3